Calculated geometry (gas phase, Å, at the energy minimum):

CO[C@H]1CCC[C@H](NNC(F)(F)F)N1, C7H14F3N3O:

Rotational constants (GHz): 1.327, 0.319, 0.287

28
CO[C@H]1CCC[C@H](NNC(F)(F)F)N1 C7H14F3N3O
H 0.2639 -2.9508 -0.3023
H 0.0299 -1.5039 2.3825
C -1.0929 -1.7981 -1.5407
N 0.7177 -0.9550 -0.1679
C -0.2742 -1.9975 -0.2795
C 1.7694 3.2652 1.1742
O -1.2092 -2.0345 0.7949
H -0.4300 -1.9251 -2.3977
H 0.0613 0.6336 -2.2102
H -2.2444 -0.2395 -2.4949
F 1.6709 2.7697 2.3984
F 3.0731 3.2134 0.8405
H 1.3303 -1.1058 0.6229
H -1.0791 1.6498 -1.3095
H 1.9388 1.1697 -0.7078
H -1.8616 -2.5680 -1.5843
H 0.8298 3.1361 -0.5750
N 1.3169 1.2566 0.0895
H -1.4160 -2.4523 2.7574
C -1.7135 -0.4059 -1.5576
F 1.4263 4.5540 1.1976
C -0.6124 -2.3197 2.0391
N 0.9182 2.5967 0.2777
C 0.1647 0.3858 -0.0974
H -0.0201 -3.2394 1.9908
H -0.4784 0.5399 0.7763
H -2.4451 -0.3297 -0.7520
C -0.6343 0.6548 -1.3647

CO[C@H]1CCC[C@@H](NNC(F)(F)F)N1, C7H14F3N3O:

Rotational constants (GHz): 1.091, 0.374, 0.306

28
CO[C@H]1CCC[C@@H](NNC(F)(F)F)N1 C7H14F3N3O
O 2.2487 0.6949 -1.3895
F -2.5984 -3.3010 -1.3181
H 1.1569 0.5697 2.5244
F -1.8456 -2.8847 0.6568
N 0.0737 0.2728 -0.6171
H 1.4003 2.5222 0.1795
C 1.6700 1.6049 0.7100
H 0.8687 2.2949 2.5931
N -2.2811 -1.1581 -0.8297
H 2.7209 1.6822 0.9871
H -1.2641 0.9373 2.4516
H -1.4282 -1.2289 -1.3785
C 0.7912 1.4223 1.9457
H -0.2260 1.1456 -1.0483
H -1.0942 2.0732 1.1128
C 2.3597 -0.4289 -2.2448
H 2.8224 -1.2685 -1.7188
C -0.7554 0.0333 0.5698
N -2.1393 -0.2006 0.2035
C -0.6684 1.1730 1.5701
H -0.3802 -0.8833 1.0314
H -2.5631 0.6562 -0.1286
H 2.9951 -0.1297 -3.0723
C -2.6478 -2.4148 -0.3226
H 1.3860 -0.7390 -2.6226
H 1.7953 -0.4924 0.2268
C 1.4784 0.4465 -0.2502
F -3.8754 -2.3993 0.1786